Computed conformers (gas phase, atoms numbered as in the SMILES, hydrogens last, machine-learned potential, ±0.1 kcal/mol)

**C=C[C@@H](OC/C=C\B(O)O)[S@@](C)=O**

conformer: shape | energy above the lowest (kcal/mol)
- 1: C1-C2-C3-O4 129°; C2-C3-O4-C5 -86°; C3-O4-C5-C6 -58°; O4-C5-C6-C7 -71°; C6-C7-B8-O9 -117°; hydrogen bond O10-H···O13 1.82 Å | 0.00
- 2: C1-C2-C3-O4 -24°; C2-C3-O4-C5 -149°; C3-O4-C5-C6 -158°; O4-C5-C6-C7 16°; C6-C7-B8-O9 78°; hydrogen bond O9-H···O13 2.18 Å | 1.61
- 3: C1-C2-C3-O4 156°; C2-C3-O4-C5 -159°; C3-O4-C5-C6 75°; O4-C5-C6-C7 -105°; C6-C7-B8-O9 -2° | 3.23
- 4: C1-C2-C3-O4 161°; C2-C3-O4-C5 -156°; C3-O4-C5-C6 -180°; O4-C5-C6-C7 169°; C6-C7-B8-O9 3° | 4.94
- 5: C1-C2-C3-O4 125°; C2-C3-O4-C5 -81°; C3-O4-C5-C6 -179°; O4-C5-C6-C7 -170°; C6-C7-B8-O9 -3° | 7.22

**CO[C@@H]1CS[C@H](NN)C1**

- 1: C1-O2-C3-C4 -167°; S5-C6-N7-N8 57°; C6-N7-N8-H18 77°; hydrogen bond N7-H···O2 2.20 Å | 0.00
- 2: C1-O2-C3-C4 -72°; S5-C6-N7-N8 -51°; C6-N7-N8-H18 -85° | 1.67
- 3: C1-O2-C3-C4 -73°; S5-C6-N7-N8 56°; C6-N7-N8-H18 -39° | 2.00
- 4: C1-O2-C3-C4 -76°; S5-C6-N7-N8 -50°; C6-N7-N8-H18 -78° | 2.15
- 5: C1-O2-C3-C4 -172°; S5-C6-N7-N8 55°; C6-N7-N8-H18 79° | 2.38

**COc1ccc(C[C@@](O)(C#N)[N+](=O)[O-])cc1**

- 1: C1-O2-C3-C4 -179°; C5-C6-C7-C8 -81°; C6-C7-C8-O9 62°; C7-C8-O9-H24 -131°; C7-C8-N12-O13 125°; hydrogen bond O9-H···O13 1.93 Å | 0.00
- 2: C1-O2-C3-C4 -180°; C5-C6-C7-C8 83°; C6-C7-C8-O9 -64°; C7-C8-O9-H24 -158°; C7-C8-N12-O13 -43° | 0.87
- 3: C1-O2-C3-C4 178°; C5-C6-C7-C8 -96°; C6-C7-C8-O9 -65°; C7-C8-O9-H24 -159°; C7-C8-N12-O13 139° | 1.04
- 4: C1-O2-C3-C4 1°; C5-C6-C7-C8 -93°; C6-C7-C8-O9 176°; C7-C8-O9-H24 -67°; C7-C8-N12-O13 77° | 1.41